Computed proton affinities (isolated molecules, 298.15 K, machine-learned potential, ±0.02 eV):

C=CC1CNSC1C:

ion formed	atom	proton affinity (eV)
C=CC1C[NH2+]SC1C	N	9.481
C=CC1CN[SH+]C1C	S	8.974

C=CC1COCC1C#N:

ion formed	atom	proton affinity (eV)
C=CC1COCC1C#[NH+]	N	8.323
C=CC1C[OH+]CC1C#N	O	8.141

C=CCOC1CCO1:

ion formed	atom	proton affinity (eV)
C=CC[OH+]C1CCO1	O	8.514